Computed bond strengths of CCOc1cc(C(C)(C)C)c(N=Cc2ccccc2)nc1SC (gas phase, 298.15 K, ±3 kJ/mol)

bond: radicals formed | bond dissociation enthalpy (kJ/mol)
- C-H: CCOc1cc(C(C)(C)C)c(N=Cc2[c]cccc2)nc1SC + hydrogen atom, [H] | 473
- C-H: CCOc1cc(C(C)(C)C)c(N=Cc2cc[c]cc2)nc1SC + hydrogen atom, [H] | 472
- C-H: CCOc1cc(C(C)(C)C)c(N=Cc2c[c]ccc2)nc1SC + hydrogen atom, [H] | 471
- C-H: CCOc1[c]c(C(C)(C)C)c(N=Cc2ccccc2)nc1SC + hydrogen atom, [H] | 463
- C-C: [CH]=Nc1nc(SC)c(OCC)cc1C(C)(C)C + phenyl radical, [c]1ccccc1 | 462
- C-H: [CH2]COc1cc(C(C)(C)C)c(N=Cc2ccccc2)nc1SC + hydrogen atom, [H] | 431
- C-O: CC[O] + CSc1[c]cc(C(C)(C)C)c(N=Cc2ccccc2)n1 | 430
- C-H: [CH2]C(C)(C)c1cc(OCC)c(SC)nc1N=Cc1ccccc1 + hydrogen atom, [H] | 426
- C-H: CCOc1cc(C(C)(C)C)c(N=[C]c2ccccc2)nc1SC + hydrogen atom, [H] | 422
- C-C: CCOc1c[c]c(N=Cc2ccccc2)nc1SC + tert-butyl radical, C[C](C)C | 416
- C-H: [CH2]Sc1nc(N=Cc2ccccc2)c(C(C)(C)C)cc1OCC + hydrogen atom, [H] | 405
- C-H: C[CH]Oc1cc(C(C)(C)C)c(N=Cc2ccccc2)nc1SC + hydrogen atom, [H] | 403
- C-N: CCOc1cc(C(C)(C)C)[c]nc1SC + [N]=Cc1ccccc1 | 380
- C-C: methyl radical, [CH3] + [CH2]Oc1cc(C(C)(C)C)c(N=Cc2ccccc2)nc1SC | 373
- C-S: CCOc1[c]nc(N=Cc2ccccc2)c(C(C)(C)C)c1 + C[S] | 347
- C-C: CCOc1cc([C](C)C)c(N=Cc2ccccc2)nc1SC + methyl radical, [CH3] | 341
- C-S: CCOc1cc(C(C)(C)C)c(N=Cc2ccccc2)nc1[S] + methyl radical, [CH3] | 301
- C-O: ethyl radical, [CH2]C + CSc1nc(N=Cc2ccccc2)c(C(C)(C)C)cc1[O] | 248